Reaction enthalpies from bond strengths (computed, gas phase, 298.15 K, bond dissociation enthalpies in kJ/mol, machine-learned potential, ±2 kJ/mol)

C=C(C)CC(F)CCO + chlorine, ClCl → OCCC(F)Cl + C=C(C)CCl
Broken: C-C in C=C(C)CC(F)CCO 328.3, Cl-Cl in chlorine, ClCl 242.0
Formed: C-Cl in OCCC(F)Cl 361.3, C-Cl in C=C(C)CCl 298.4
ΔH = 570.3 - 659.7 = -89.4 kJ/mol

CC(C)C12CCNC1CNC2F + chlorine, ClCl → CC(CCl)C12CCNC1CNC2F + hydrogen chloride, Cl
Broken: C-H in CC(C)C12CCNC1CNC2F 424.7, Cl-Cl in chlorine, ClCl 242.0
Formed: C-Cl in CC(CCl)C12CCNC1CNC2F 353.0, H-Cl in hydrogen chloride, Cl 431.1
ΔH = 666.7 - 784.1 = -117.4 kJ/mol

C#CCC1CC1CN + chlorine, ClCl → NCC1CC1CCl + chloroacetylene, C#CCl
Broken: C-C in C#CCC1CC1CN 511.6, Cl-Cl in chlorine, ClCl 242.0
Formed: C-Cl in NCC1CC1CCl 345.9, C-Cl in chloroacetylene, C#CCl 458.6
ΔH = 753.6 - 804.5 = -50.9 kJ/mol